**Acidities, computed (gas phase, 298.15 K, machine-learned potential, ±1.9 kJ/mol)**

CNc1[nH]cnc1C

ion formed,atom,deprotonation enthalpy (kJ/mol)
CNc1[n-]cnc1C,N,1465
C[N-]c1[nH]cnc1C,N,1533

C=CCSCC(C)=O

ion formed,atom,deprotonation enthalpy (kJ/mol)
C=CCS[CH-]C(C)=O,C,1485
C=CCSCC([CH2-])=O,C,1512

C=CCNCO

ion formed,atom,deprotonation enthalpy (kJ/mol)
C=CCNC[O-],O,1550
C=CC[N-]CO,N,1581